Bond lengths and angles (calculated, isolated molecules, atoms numbered as in the SMILES, hydrogens last)

**c1cc(OC[C@H]2CN[C@H]3CCCC[C@H]3C2)ccn1**

bond: length (Å)
- C1:C2: 1.382
- C2:C3: 1.395
- C3-O4: 1.349
- O4-C5: 1.426
- C5-C6: 1.514
- C6-C7: 1.530
- C7-N8: 1.459
- N8-C9: 1.466
- C9-C10: 1.526
- C10-C11: 1.525
- C11-C12: 1.525
- C12-C13: 1.526
- C13-C14: 1.530
- C14-C15: 1.528
- C3:C16: 1.391
- C16:C17: 1.393
- C17:N18: 1.330
- N18:C1: 1.340
- C15-C6: 1.526
- C14-C9: 1.538
- C1-H19: 1.082
- C2-H20: 1.080
- C5-H21: 1.094
- C5-H22: 1.094
- C6-H23: 1.097
- C7-H24: 1.090
- C7-H25: 1.091
- N8-H26: 1.013
- C9-H27: 1.095
- C10-H28: 1.090
- C10-H29: 1.093
- C11-H30: 1.095
- C11-H31: 1.091
- C12-H32: 1.093
- C12-H33: 1.091
- C13-H34: 1.093
- C13-H35: 1.094
- C14-H36: 1.097
- C15-H37: 1.091
- C15-H38: 1.094
- C16-H39: 1.078
- C17-H40: 1.083

angle: value (degrees)
- C2-C1-N18: 124.3
- C1-C2-C3: 118.6
- C2-C3-O4: 116.7
- C2-C3-C16: 118.3
- O4-C3-C16: 125.0
- C3-O4-C5: 117.4
- O4-C5-C6: 108.3
- C5-C6-C7: 111.8
- C5-C6-C15: 112.3
- C7-C6-C15: 110.1
- C6-C7-N8: 113.8
- C7-N8-C9: 113.4
- N8-C9-C10: 110.5
- N8-C9-C14: 113.1

**c1cc(OC[C@H]2CN[C@@H]3CCCC[C@H]3C2)ccn1**

bond: length (Å)
- C1:C2: 1.392
- C2:C3: 1.392
- C3-O4: 1.350
- O4-C5: 1.426
- C5-C6: 1.517
- C6-C7: 1.523
- C7-N8: 1.455
- N8-C9: 1.456
- C9-C10: 1.519
- C10-C11: 1.525
- C11-C12: 1.526
- C12-C13: 1.525
- C13-C14: 1.524
- C14-C15: 1.524
- C3:C16: 1.395
- C16:C17: 1.382
- C17:N18: 1.340
- N18:C1: 1.331
- C15-C6: 1.526
- C14-C9: 1.526
- C1-H19: 1.083
- C2-H20: 1.078
- C5-H21: 1.093
- C5-H22: 1.090
- C6-H23: 1.093
- C7-H24: 1.104
- C7-H25: 1.089
- N8-H26: 1.012
- C9-H27: 1.107
- C10-H28: 1.093
- C10-H29: 1.093
- C11-H30: 1.094
- C11-H31: 1.091
- C12-H32: 1.091
- C12-H33: 1.094
- C13-H34: 1.095
- C13-H35: 1.092
- C14-H36: 1.096
- C15-H37: 1.094
- C15-H38: 1.097
- C16-H39: 1.080
- C17-H40: 1.082

angle: value (degrees)
- C2-C1-N18: 124.9
- C1-C2-C3: 118.0
- C2-C3-O4: 125.7
- C2-C3-C16: 118.1
- O4-C3-C16: 116.2
- C3-O4-C5: 118.5
- O4-C5-C6: 113.2
- C5-C6-C7: 111.4
- C5-C6-C15: 109.6
- C7-C6-C15: 109.7
- C6-C7-N8: 109.3
- C7-N8-C9: 112.1
- N8-C9-C10: 110.6
- N8-C9-C14: 109.0

**c1cc(OC[C@H]2CN[C@@H]3CCCC[C@@H]3C2)ccn1**

bond: length (Å)
- C1:C2: 1.393
- C2:C3: 1.391
- C3-O4: 1.348
- O4-C5: 1.426
- C5-C6: 1.514
- C6-C7: 1.524
- C7-N8: 1.458
- N8-C9: 1.462
- C9-C10: 1.524
- C10-C11: 1.525
- C11-C12: 1.524
- C12-C13: 1.525
- C13-C14: 1.528
- C14-C15: 1.529
- C3:C16: 1.395
- C16:C17: 1.382
- C17:N18: 1.340
- N18:C1: 1.331
- C15-C6: 1.528
- C14-C9: 1.533
- C1-H19: 1.083
- C2-H20: 1.078
- C5-H21: 1.094
- C5-H22: 1.094
- C6-H23: 1.094
- C7-H24: 1.091
- C7-H25: 1.099
- N8-H26: 1.012
- C9-H27: 1.103
- C10-H28: 1.094
- C10-H29: 1.093
- C11-H30: 1.092
- C11-H31: 1.091
- C12-H32: 1.091
- C12-H33: 1.095
- C13-H34: 1.093
- C13-H35: 1.092
- C14-H36: 1.096
- C15-H37: 1.093
- C15-H38: 1.094
- C16-H39: 1.080
- C17-H40: 1.082

angle: value (degrees)
- C2-C1-N18: 124.9
- C1-C2-C3: 117.9
- C2-C3-O4: 125.2
- C2-C3-C16: 118.3
- O4-C3-C16: 116.6
- C3-O4-C5: 117.6
- O4-C5-C6: 108.5
- C5-C6-C7: 111.9
- C5-C6-C15: 111.9
- C7-C6-C15: 109.9
- C6-C7-N8: 109.2
- C7-N8-C9: 111.5
- N8-C9-C10: 110.2
- N8-C9-C14: 108.9

**CS(=O)(=O)C(=O)/C=C/[C@H](N)O**

bond: length (Å)
- C1-S2: 1.762
- S2=O3: 1.436
- S2=O4: 1.436
- S2-C5: 1.846
- C5=O6: 1.206
- C5-C7: 1.462
- C7=C8: 1.338
- C8-C9: 1.499
- C9-N10: 1.451
- C9-O11: 1.404
- C1-H12: 1.085
- C1-H13: 1.088
- C1-H14: 1.085
- C7-H15: 1.081
- C8-H16: 1.083
- C9-H17: 1.095
- N10-H18: 1.010
- N10-H19: 1.012
- O11-H20: 0.961

angle: value (degrees)
- C1-S2-O3: 109.0
- C1-S2-O4: 108.9
- C1-S2-C5: 101.6
- O3-S2-O4: 119.7
- O3-S2-C5: 107.8
- O4-S2-C5: 108.3
- S2-C5-O6: 117.0
- S2-C5-C7: 117.8
- O6-C5-C7: 125.2
- C5-C7-C8: 123.5
- C7-C8-C9: 123.8
- C8-C9-N10: 112.7
- C8-C9-O11: 108.6
- N10-C9-O11: 109.5

**CS(=O)(=O)C(=O)/C=C\[C@H](N)O**

bond: length (Å)
- C1-S2: 1.760
- S2=O3: 1.434
- S2=O4: 1.433
- S2-C5: 1.831
- C5=O6: 1.211
- C5-C7: 1.462
- C7=C8: 1.341
- C8-C9: 1.510
- C9-N10: 1.430
- C9-O11: 1.424
- C1-H12: 1.088
- C1-H13: 1.085
- C1-H14: 1.085
- C7-H15: 1.081
- C8-H16: 1.084
- C9-H17: 1.092
- N10-H18: 1.011
- N10-H19: 1.013
- O11-H20: 0.964

angle: value (degrees)
- C1-S2-O3: 109.4
- C1-S2-O4: 109.4
- C1-S2-C5: 102.7
- O3-S2-O4: 120.3
- O3-S2-C5: 106.5
- O4-S2-C5: 107.1
- S2-C5-O6: 118.9
- S2-C5-C7: 113.2
- O6-C5-C7: 127.9
- C5-C7-C8: 122.9
- C7-C8-C9: 126.0
- C8-C9-N10: 108.6
- C8-C9-O11: 110.4
- N10-C9-O11: 110.8

**C=C(C)CC=C=CCOC**

bond: length (Å)
- C1=C2: 1.334
- C2-C3: 1.499
- C2-C4: 1.508
- C4-C5: 1.510
- C5=C6: 1.308
- C6=C7: 1.309
- C7-C8: 1.505
- C8-O9: 1.413
- O9-C10: 1.411
- C1-H11: 1.081
- C1-H12: 1.082
- C3-H13: 1.088
- C3-H14: 1.091
- C3-H15: 1.092
- C4-H16: 1.091
- C4-H17: 1.092
- C5-H18: 1.085
- C7-H19: 1.085
- C8-H20: 1.089
- C8-H21: 1.095
- C10-H22: 1.092
- C10-H23: 1.086
- C10-H24: 1.094

angle: value (degrees)
- C1-C2-C3: 122.5
- C1-C2-C4: 121.4
- C3-C2-C4: 116.1
- C2-C4-C5: 111.6
- C4-C5-C6: 124.1
- C5-C6-C7: 178.6
- C6-C7-C8: 123.6
- C7-C8-O9: 112.3
- C8-O9-C10: 112.2